Molecules heated until they break, 1.5 ps at each temperature, computed

| SMILES | first breaks at (K) | bonds broken | pieces |
| --- | --- | --- | --- |
| OC1CC(O)C1 | none up to 4000 | none | C4H8O2 |
| CC(C)(C)Pc1ccc2c(c1)C1c3ccccc3C2c2ccc(CC(=O)NCC3CCCCC3)cc21 | 4000 | 6 C–C, 4 C–H, C–N and C–P | C15H11, C4H8, C6H4P, C4H6, C2H4 (ethylene) and 5 other small pieces |
| NC#CC#Cc1ccsc1C#CC#CN | 4000 | C~S and N–H | C12H5N2S and H |
| PC=C[Si]1(C=CP)O[Si](C=CP)(C=CP)O[Si](C=CP)(C=CP)O1 | 4000 | C–H, 4 C–P, 4 C–Si, 3 O–Si and 2 P–H | C4H6OP2Si, 4 C2H2, 4 H2P, 2 SiO (silicon monoxide) and H2 |

SMILES	first breaks at (K)	bonds broken	pieces
CC(C)(C)NNC1COC(NNC(C)(C)C)COC(NNC(C)(C)C)CO1	3200	C–C, C–N, 3 C–O and N–H	C6H13N2, C5H12N2O, C4H11N2, C2H3O, CH2O and H
Pc1ccc2c(c1)C1(P)c3ccc(P)cc3C2(P)c2cc(P)ccc21	4000	C~C, 2 C–P and P–H	C20H16P4, H2P and H
C1CCC(SS[SiH2][SiH2]SSC2CCCCC2)CC1	2500	Si–H and Si–Si	C6H14S2Si and C6H12S2Si
O=C(N=NC1CC12CC2N=NC(=O)c1ccc([SiH3])cc1)c1ccc([SiH3])cc1	2500	2 C–C and 2 C–N	C12H13N2OSi, C6H7Si, N2 (nitrogen) and CO
O=C(ONNNO)[SiH2][SiH]([SiH2]C(=O)ONNNO)[Si]([SiH2]C(=O)ONNNO)([SiH2]C(=O)ONNNO)[SiH2]C(=O)ONNNO	1000	5 N–H, N–N and 4 N–O	C5H19N3O11Si7, 3 H3N3O, H3NO and N2
[N-]=[N+]=NNC(=O)O[SiH]1O[SiH2]O[SiH](C#CSSC(=O)c2ccccc2)O1	1800	N=N	C10H10N2O6S2Si3 and N2 (nitrogen)
[N-]=[N+]=NC#COC(=O)C1CC(C(=O)OC#CN=[N+]=[N-])C1	1800	2 N=N	C10H6N2O4 and 2 N2
OOOc1ccc(S[Si]2(Bc3ccc(-c4ccccc4)cc3)O[SiH](C#Cc3ccccc3)O[Si]([SiH2]OOS)(POCl)O2)cc1	1000	O–O	C26H24BClO8PSSi4 and HSO
CC(C)(/C=C/C#N)NNC1CC12CC2[N+](=O)[O-]	2500	C–C	C10H13N4O2 and CH3
C=CN=NB1N(N=NC=C)B(N=NC=C)N(N=NC=C)B(N=NC=C)N1N=NC=C	2500	B–N, 2 C–N and 2 N–N	C6H9B3N9, C2H3N2, 2 C2H3 and 2 N2
BrCC(CBr)CBr	4000	Br–C and 2 C–C	C2H3Br and 2 CH2Br
FC(F)(F)/C=C/SOC1CC12CC2[SiH3]	3200	2 C–C, C–Si, O–S and Si–H	C5H6O, C3H3F3S and H2Si

SMILES,first breaks at (K),bonds broken,pieces
CC(C)([SiH3])SS[PH]1=N[PH](C(F)(F)C(=O)NNO)=N[PH2]=N1,2500,N–H and N–O,C5H14F2N5OP3S2Si and H2O (water)
[SiH3]NNPC1CCCC(PNN[SiH3])C1,3200,N–P,C6H17N2P2Si and SiH5N2
ONOOC1CC(C#CCC2CC2)CC(CNNS)C1,1000,O–O,C13H21N2OS and H2NO2
FC(F)(F)SSSC1CCCC(SSSC(F)(F)F)C1,3200,"C–H, 2 C–S and S–S","C6H9S3, CF3S, CF3 and HS2"
C(#Cc1ccc(-c2ccc(-c3ccc(C#Cc4ccc(-c5ccccc5)cc4)cc3)c(-c3ccc(C#Cc4ccc(-c5ccccc5)cc4)cc3)c2)cc1)c1ccc(-c2ccccc2)cc1,none up to 4000,none,C66H42
NSC1CC12CC2C#CNO,3200,"2 C–C, N–O and N–S",C7H8NOS and H2N
CC(C)(O[Si]([N+](=O)[O-])(C(C)(C)/C=C/N=[N+]=[N-])C12CC(C(F)(F)F)(C1)C2)C1CCCCC1,3200,"C=C, 3 C–C, 3 C–H, C–O, C–Si, N=N, N–O and N–Si","C9H16, C6H6F3, C4H6NO2Si, CH3, NO and N2 (nitrogen)"
NNC(=O)SSN=Nc1cc(N=NSSC(=O)NN)c(N=NSSC(=O)NN)c(N=NSSC(=O)NN)c1,1800,C–N and N–S,"C9H11N12O3S6, CH3N2OS2 and N2"
COSSSS[SiH](N=NF)C(C)(C)BF,1000,F–N and N–Si,C4H11BF2OS4Si and N2
N#CC12CC(C3COC(C4CC4)COC(Br)CO3)(C1)C2,3200,"Br–C, 2 C–C, 2 C–H and 2 C–O","C9H11BrO2, C5H8O, CN and H"
O=C([SiH3])PC1COCCOC(PC(=O)[SiH3])CO1,3200,"C–O, 3 C–P and 2 C–Si","C6H11O3P, 2 H3Si, 2 CO (carbon monoxide) and HP"
O=CC12CC3CC(C=O)(C1)CC(C=O)(C3)C2,4000,5 C–C and 2 C–H,"C8H9O, C4H5O, CO and H2"